Calculated geometry and vibrations (gas phase, Å, at the energy minimum)

CO[C@@H]1CC[C@](O)(NN)CC1, C7H16N2O2

Harmonic vibrations (cm^-1): 53, 93, 131, 171, 180, 216, 238, 249, 317, 355, 365, 397, 438, 451, 471, 512, 542, 631, 690, 756, 780, 798, 852, 909, 927, 960, 982, 999, 1004, 1056, 1074, 1109, 1136, 1147, 1158, 1183, 1186, 1197, 1224, 1233, 1276, 1301, 1319, 1344, 1366, 1377, 1386, 1397, 1402, 1432, 1474, 1478, 1484, 1490, 1501, 1507, 1520, 1520, 1672, 2982, 2996, 3042, 3048, 3054, 3057, 3060, 3091, 3101, 3106, 3115, 3133, 3478, 3494, 3588, 3788
Zero-point energy: 152.3 kcal/mol
Entropy at 298.15 K (vibrations below 60 cm^-1 counted as 60): 434.4 J/(mol K)
Rotational constants (GHz): 2.144, 0.689, 0.648

27
C7H16N2O2
C -1.091 2.663 -1.735
O -1.250 1.299 -1.425
C -1.398 1.047 -0.033
C -0.107 1.297 0.743
C 1.002 0.364 0.274
C 0.584 -1.098 0.397
O 0.332 -1.424 1.764
N 1.615 -1.950 -0.173
N 2.755 -1.989 0.692
C -0.711 -1.351 -0.354
C -1.818 -0.407 0.100
H -1.886 3.265 -1.284
H -0.126 3.053 -1.402
H -1.148 2.753 -2.817
H -2.191 1.698 0.357
H 0.206 2.337 0.645
H -0.316 1.127 1.800
H 1.234 0.556 -0.774
H 1.916 0.519 0.848
H 1.156 -1.244 2.230
H 1.230 -2.882 -0.276
H 2.740 -2.823 1.267
H 3.580 -2.029 0.112
H -1.013 -2.388 -0.189
H -0.518 -1.215 -1.418
H -2.717 -0.572 -0.493
H -2.061 -0.604 1.145

Cc1c(C(N)=O)cc(C(N)=O)c([P@](C)[C@H](N(C)C)S(C)(=O)=O)c1C, C15H24N3O4PS

Harmonic vibrations (cm^-1): 21, 36, 44, 61, 81, 82, 94, 101, 117, 125, 132, 148, 155, 166, 176, 185, 203, 210, 227, 233, 257, 264, 266, 267, 270, 287, 290, 306, 309, 325, 333, 340, 364, 391, 403, 410, 435, 456, 484, 490, 518, 530, 541, 559, 568, 583, 606, 646, 655, 683, 690, 737, 745, 753, 763, 785, 819, 835, 864, 908, 919, 925, 931, 962, 969, 978, 1024, 1035, 1066, 1067, 1071, 1074, 1099, 1120, 1140, 1166, 1180, 1189, 1191, 1205, 1230, 1252, 1283, 1310, 1336, 1340, 1344, 1352, 1360, 1377, 1409, 1417, 1425, 1442, 1452, 1465, 1467, 1470, 1472, 1480, 1488, 1490, 1496, 1504, 1511, 1513, 1516, 1528, 1596, 1621, 1628, 1639, 1750, 1753, 2974, 2980, 3024, 3043, 3061, 3061, 3064, 3079, 3093, 3097, 3104, 3123, 3136, 3143, 3157, 3165, 3172, 3175, 3179, 3191, 3535, 3604, 3680, 3744
Zero-point energy: 244.4 kcal/mol
Entropy at 298.15 K (vibrations below 60 cm^-1 counted as 60): 729.7 J/(mol K)
Rotational constants (GHz): 0.331, 0.150, 0.133

48
C15H24N3O4PS
C 0.633 1.872 3.553
C 0.081 1.893 2.153
C -1.081 2.601 1.834
C -1.798 3.438 2.849
N -3.157 3.363 2.791
O -1.224 4.161 3.642
C -1.567 2.577 0.532
C -0.935 1.850 -0.467
C -1.577 1.997 -1.823
N -2.659 1.203 -2.017
O -1.209 2.842 -2.618
C 0.221 1.111 -0.175
P 1.177 0.093 -1.376
C 0.373 0.212 -3.015
C 0.724 -1.634 -0.742
N 1.640 -2.710 -1.074
C 2.048 -2.750 -2.474
C 2.809 -2.710 -0.206
S -0.953 -2.197 -1.087
C -1.098 -3.672 -0.126
O -1.869 -1.228 -0.537
O -1.078 -2.555 -2.471
C 0.738 1.171 1.141
C 2.021 0.472 1.517
H 0.934 0.863 3.833
H -0.089 2.240 4.273
H 1.513 2.512 3.631
H -3.614 2.639 2.270
H -3.678 3.875 3.480
H -2.444 3.156 0.275
H -3.076 1.229 -2.932
H -2.734 0.354 -1.476
H -0.670 -0.082 -3.056
H 0.482 1.236 -3.364
H 0.942 -0.440 -3.676
H 0.712 -1.522 0.345
H 2.616 -3.664 -2.639
H 2.686 -1.897 -2.741
H 1.172 -2.766 -3.115
H 2.498 -2.750 0.838
H 3.441 -1.825 -0.353
H 3.403 -3.596 -0.423
H -0.968 -3.428 0.925
H -0.355 -4.384 -0.467
H -2.108 -4.034 -0.310
H 1.833 -0.441 2.089
H 2.632 1.116 2.147
H 2.610 0.208 0.643

O=C(Cl)Cc1ccc(C(F)(F)F)cc1, C9H6ClF3O

Harmonic vibrations (cm^-1): 7, 24, 36, 50, 112, 168, 221, 283, 320, 362, 408, 409, 421, 456, 507, 547, 585, 601, 631, 645, 689, 752, 781, 836, 855, 869, 954, 976, 993, 1037, 1047, 1092, 1130, 1182, 1204, 1208, 1215, 1227, 1316, 1337, 1352, 1359, 1451, 1478, 1560, 1632, 1669, 1842, 3077, 3140, 3184, 3191, 3214, 3215
Zero-point energy: 84.1 kcal/mol
Entropy at 298.15 K (vibrations below 60 cm^-1 counted as 60): 471.4 J/(mol K)
Rotational constants (GHz): 1.461, 0.262, 0.251

20
C9H6ClF3O
O -0.831 -3.950 -0.491
C 0.025 -3.189 -0.790
Cl 1.689 -3.399 -0.185
C -0.124 -1.960 -1.654
C -0.081 -0.713 -0.806
C -1.190 -0.365 -0.036
C -1.164 0.768 0.764
C -0.022 1.561 0.795
C 0.027 2.760 1.695
F -1.180 3.308 1.862
F 0.836 3.710 1.216
F 0.482 2.440 2.915
C 1.090 1.223 0.034
C 1.057 0.086 -0.763
H -1.082 -2.050 -2.162
H 0.679 -1.950 -2.388
H -2.078 -0.983 -0.064
H -2.028 1.039 1.354
H 1.972 1.845 0.059
H 1.923 -0.181 -1.354

COC(=O)[C@H]1CO[C@H](/N=C(/C(=O)O)c2nnns2)C1, C9H10N4O5S

Harmonic vibrations (cm^-1): 15, 26, 37, 53, 73, 85, 102, 131, 147, 160, 175, 195, 220, 252, 309, 327, 354, 373, 425, 437, 462, 528, 615, 626, 640, 648, 670, 679, 725, 755, 760, 765, 807, 830, 863, 887, 928, 943, 965, 980, 1018, 1031, 1042, 1078, 1092, 1116, 1146, 1186, 1205, 1215, 1216, 1230, 1248, 1250, 1258, 1282, 1300, 1321, 1365, 1390, 1401, 1426, 1468, 1480, 1482, 1497, 1509, 1524, 1675, 1800, 1824, 3023, 3067, 3084, 3102, 3121, 3148, 3151, 3165, 3182, 3574
Zero-point energy: 131.0 kcal/mol
Entropy at 298.15 K (vibrations below 60 cm^-1 counted as 60): 568.6 J/(mol K)
Rotational constants (GHz): 0.679, 0.180, 0.147

29
C9H10N4O5S
C -2.153 -0.468 -4.476
O -1.216 -0.988 -3.524
C -1.389 -0.537 -2.272
O -2.262 0.227 -1.953
C -0.338 -1.114 -1.349
C 1.040 -0.548 -1.690
O 1.044 0.723 -1.058
C 0.443 0.561 0.204
N 1.494 0.272 1.164
C 1.403 0.483 2.416
C 2.653 0.173 3.215
O 2.715 0.364 4.402
O 3.651 -0.305 2.492
C 0.254 1.005 3.173
N -0.941 1.144 2.641
N -1.824 1.651 3.531
N -1.341 1.895 4.695
S 0.269 1.496 4.801
C -0.527 -0.636 0.090
H -3.167 -0.732 -4.189
H -1.890 -0.925 -5.422
H -2.068 0.614 -4.533
H -0.356 -2.198 -1.448
H 1.216 -0.402 -2.751
H 1.823 -1.188 -1.272
H -0.063 1.491 0.451
H 3.326 -0.320 1.571
H -0.252 -1.416 0.798
H -1.545 -0.318 0.290

COC(=O)[C@H]1CO[C@@H](/N=C(\C(=O)O)c2nnns2)C1, C9H10N4O5S

Harmonic vibrations (cm^-1): 21, 33, 43, 51, 79, 87, 106, 128, 139, 156, 159, 209, 224, 234, 284, 309, 325, 344, 359, 430, 482, 544, 555, 590, 618, 629, 658, 678, 694, 736, 747, 776, 787, 837, 859, 882, 920, 930, 961, 974, 1002, 1013, 1040, 1052, 1090, 1104, 1128, 1184, 1184, 1205, 1216, 1220, 1244, 1258, 1260, 1299, 1320, 1339, 1352, 1387, 1399, 1406, 1478, 1485, 1492, 1496, 1507, 1525, 1699, 1793, 1820, 3066, 3073, 3083, 3093, 3101, 3132, 3149, 3162, 3183, 3755
Zero-point energy: 130.6 kcal/mol
Entropy at 298.15 K (vibrations below 60 cm^-1 counted as 60): 570.3 J/(mol K)
Rotational constants (GHz): 0.473, 0.333, 0.234

29
C9H10N4O5S
C 1.922 0.328 -2.941
O 1.806 -0.733 -1.984
C 1.637 -0.325 -0.719
O 1.601 0.834 -0.392
C 1.516 -1.516 0.212
C 1.278 -1.104 1.663
O -0.125 -1.296 1.927
C -0.782 -1.644 0.731
N -1.278 -0.498 -0.023
C -1.533 0.590 0.581
C -1.533 0.827 2.079
O -2.424 0.437 2.780
O -0.505 1.579 2.477
C -1.972 1.726 -0.237
N -2.354 2.876 0.258
N -2.698 3.741 -0.728
N -2.586 3.290 -1.921
S -2.034 1.709 -1.932
C 0.271 -2.359 -0.099
H 1.017 0.930 -2.945
H 2.064 -0.160 -3.899
H 2.771 0.962 -2.700
H 2.426 -2.104 0.096
H 1.534 -0.059 1.831
H 1.827 -1.740 2.355
H -1.642 -2.266 0.981
H -0.631 1.742 3.421
H 0.024 -2.397 -1.154
H 0.404 -3.369 0.285